Calculated positions (Å), a relaxed molecule. Atoms in the order of the SMILES, hydrogens last

N1: at (-0.427, -3.341, -4.208)
C2: at (-0.137, -2.588, -3.376)
C3: at (0.218, -1.656, -2.345)
C4: at (0.667, -0.380, -2.687)
C5: at (0.993, 0.521, -1.683)
C6: at (0.887, 0.160, -0.342)
C7: at (1.274, 1.132, 0.746)
O8: at (0.495, 0.991, 1.914)
C9: at (-0.827, 1.451, 1.743)
C10: at (-1.634, 1.046, 2.947)
Cl11: at (-1.889, -0.719, 2.995)
C12: at (0.441, -1.119, -0.009)
C13: at (0.105, -2.024, -1.004)
H14: at (0.746, -0.100, -3.728)
H15: at (1.327, 1.516, -1.946)
H16: at (2.302, 0.948, 1.057)
H17: at (1.217, 2.157, 0.363)
H18: at (-0.836, 2.546, 1.665)
H19: at (-1.274, 1.036, 0.835)
H20: at (-2.617, 1.508, 2.919)
H21: at (-1.121, 1.320, 3.864)
H22: at (0.340, -1.390, 1.032)
H23: at (-0.248, -3.013, -0.750)

Bonds of each atom but hydrogen, with their lengths:
N1: C2 1.159
C2: N1 1.159, C3 1.434
C3: C2 1.434, C4 1.395, C13 1.395
C4: C3 1.395, C5 1.388, H14 1.081
C5: C4 1.388, C6 1.393, H15 1.082
C6: C5 1.393, C7 1.509, C12 1.395
C7: C6 1.509, O8 1.411, H16 1.090, H17 1.096
O8: C7 1.411, C9 1.410
C9: O8 1.410, C10 1.505, H18 1.098, H19 1.094
C10: C9 1.505, Cl11 1.784, H20 1.087, H21 1.086
Cl11: C10 1.784
C12: C6 1.395, C13 1.386, H22 1.080
C13: C3 1.395, C12 1.386, H23 1.080

Triple bond: N1#C2
Aromatic bonds: C3:C4, C3:C13, C4:C5, C5:C6, C6:C12, C12:C13

SMILES: N#Cc1ccc(COCCCl)cc1